Enthalpies of isomers, computed (isolated molecules, 298.15 K):

C14H18O (±1 kJ/mol)

{"isomer": "c1ccc2c(c1)CC[C@@H]1CCCC[C@@H]1O2", "relative_enthalpy_kj_per_mol": 5}
{"isomer": "c1ccc2c(c1)CC[C@@H]1CCCC[C@H]1O2", "relative_enthalpy_kj_per_mol": 0}

C7H10 (±0.7 kJ/mol)

{"isomer": "C#CC/C=C\\CC", "relative_enthalpy_kj_per_mol": 8}
{"isomer": "C#CC/C=C/CC", "relative_enthalpy_kj_per_mol": 0}

C10H19BO2 (±1 kJ/mol)

{"isomer": "OB(O)[C@H]1CC[C@H]2CCC[C@H]2CC1", "relative_enthalpy_kj_per_mol": 20}
{"isomer": "OB(O)C1CC[C@@H]2CCC[C@H]2CC1", "relative_enthalpy_kj_per_mol": 10}
{"isomer": "OB(O)[C@@H]1CC[C@H]2CCC[C@H]2CC1", "relative_enthalpy_kj_per_mol": 0}

C11H19ClOS (±1 kJ/mol)

{"isomer": "CS[C@@]12CCCO[C@@H]1C[C@H](Cl)CCC2", "relative_enthalpy_kj_per_mol": 5}
{"isomer": "CS[C@@]12CCCO[C@H]1C[C@@H](Cl)CCC2", "relative_enthalpy_kj_per_mol": 4}
{"isomer": "CS[C@@]12CCCO[C@@H]1C[C@@H](Cl)CCC2", "relative_enthalpy_kj_per_mol": 1}
{"isomer": "CS[C@@]12CCCO[C@H]1C[C@H](Cl)CCC2", "relative_enthalpy_kj_per_mol": 0}

C11H17N3O4S (±1.2 kJ/mol)

{"isomer": "C=C[C@@H]1CCC[C@@H](NS(=O)(=O)c2cnc(OC)o2)N1", "relative_enthalpy_kj_per_mol": 15}
{"isomer": "C=C[C@@H]1CCC[C@H](NS(=O)(=O)c2cnc(OC)o2)N1", "relative_enthalpy_kj_per_mol": 0}

C6H12F3N5Si (±3 kJ/mol)

{"isomer": "C[Si](C)(C)NNc1cnn(C(F)(F)F)n1", "relative_enthalpy_kj_per_mol": 33}
{"isomer": "C[Si](C)(c1nn[nH]n1)[C@@H](CN)C(F)(F)F", "relative_enthalpy_kj_per_mol": 0}

C14H26N2O3 (±3 kJ/mol)

{"isomer": "OCC[C@@H]1CCC[C@H]1N(CC/C=N/O)[C@@H]1CCOC1", "relative_enthalpy_kj_per_mol": 267}
{"isomer": "C[C@@H]1CNCO[C@@H]1CC[C@H]1CCOC[C@@H](C(N)=O)C1", "relative_enthalpy_kj_per_mol": 19}
{"isomer": "CO[C@@H]1C[C@H](N)N[C@@H]2CCC[C@@]21C(C)(C)CC(=O)O", "relative_enthalpy_kj_per_mol": 0}

C6H5F3O4 (±1 kJ/mol)

{"isomer": "O=C(O)/C=C\\C(=O)OCC(F)(F)F", "relative_enthalpy_kj_per_mol": 17}
{"isomer": "O=C(O)/C=C/C(=O)OCC(F)(F)F", "relative_enthalpy_kj_per_mol": 0}